Effects of one substituent, calculated (isolated molecules, 298.15 K, ±2 kJ/mol)

**Bond dissociation enthalpy**

substituent     molecule             product                         bond dissociation enthalpy (kJ/mol)
methylthio      CSCCCCC(C)C          [CH2]SC + [CH2]CCC(C)C          340.6
formyl          CC(C)CCCCC=O         [CH2]CCC(C)C + [CH2]C=O         345.9
acetyl          CC(=O)CCCCC(C)C      [CH2]C(C)=O + [CH2]CCC(C)C      351.4
hydroxy         CC(C)CCCCO           [CH2]CCC(C)C + [CH2]O           360.6
cyclopropyl     CC(C)CCCCC1CC1       [CH2]CCC(C)C + [CH2]C1CC1       360.7
methoxy         COCCCCC(C)C          [CH2]OC + [CH2]CCC(C)C          362.0
carbamoyl       CC(C)CCCCC(N)=O      [CH2]CCC(C)C + [CH2]C(N)=O      362.1
isopropyl       CC(C)CCCCC(C)C       [CH2]C(C)C + [CH2]CCC(C)C       370.9
tert-butyl      CC(C)CCCCC(C)(C)C    [CH2]CCC(C)C + [CH2]C(C)(C)C    371.1
hydroxymethyl   CC(C)CCCCCO          [CH2]CCC(C)C + [CH2]CO          372.1
aminomethyl     CC(C)CCCCCN          [CH2]CCC(C)C + [CH2]CN          372.5
methylsulfonyl  CC(C)CCCCS(C)(=O)=O  [CH2]CCC(C)C + [CH2]S(C)(=O)=O  388.3

substituent     molecule               product                         bond dissociation enthalpy (kJ/mol)
amino           CSCOC(=O)NCN           CS[CH]OC(=O)NCN + [H]           392.6
acetoxy         CSCOC(=O)NCOC(C)=O     CS[CH]OC(=O)NCOC(C)=O + [H]     393.6
mercapto        CSCOC(=O)NCS           CS[CH]OC(=O)NCS + [H]           393.9
carboxy         CSCOC(=O)NCC(=O)O      CS[CH]OC(=O)NCC(=O)O + [H]      394.9
cyclopropyl     CSCOC(=O)NCC1CC1       CS[CH]OC(=O)NCC1CC1 + [H]       396.6
phenyl          CSCOC(=O)NCc1ccccc1    CS[CH]OC(=O)NCc1ccccc1 + [H]    396.8
ethynyl         C#CCNC(=O)OCSC         C#CCNC(=O)O[CH]SC + [H]         397.6
tert-butyl      CSCOC(=O)NCC(C)(C)C    CS[CH]OC(=O)NCC(C)(C)C + [H]    398.1
bromo           CSCOC(=O)NCBr          CS[CH]OC(=O)NCBr + [H]          398.7
dimethylamino   CSCOC(=O)NCN(C)C       CS[CH]OC(=O)NCN(C)C + [H]       400.2
hydroxymethyl   CSCOC(=O)NCCO          CS[CH]OC(=O)NCCO + [H]          400.3
methylsulfonyl  CSCOC(=O)NCS(C)(=O)=O  CS[CH]OC(=O)NCS(C)(=O)=O + [H]  402.4

**Hydrolysis of the C(=O)-O bond with O**

substituent    molecule                       product                            reaction enthalpy (kJ/mol)
H              NCC(=O)OCC(N)=O                NC(=O)CO + NCC(=O)O                6.5
dimethylamino  CN(C)C(N)C(=O)OCC(N)=O         CN(C)C(N)C(=O)O + NC(=O)CO         7.4
formyl         NC(=O)COC(=O)C(N)C=O           NC(=O)CO + NC(C=O)C(=O)O           7.7
methyl         CC(N)C(=O)OCC(N)=O             CC(N)C(=O)O + NC(=O)CO             8.0
acetamido      CC(=O)NC(N)C(=O)OCC(N)=O       CC(=O)NC(N)C(=O)O + NC(=O)CO       8.2
cyclopropyl    NC(=O)COC(=O)C(N)C1CC1         NC(=O)CO + NC(C(=O)O)C1CC1         9.7
isopropyl      CC(C)C(N)C(=O)OCC(N)=O         CC(C)C(N)C(=O)O + NC(=O)CO         9.8
chloro         NC(=O)COC(=O)C(N)Cl            NC(=O)CO + NC(Cl)C(=O)O            14.4
bromo          NC(=O)COC(=O)C(N)Br            NC(=O)CO + NC(Br)C(=O)O            15.2
nitro          NC(=O)COC(=O)C(N)[N+](=O)[O-]  NC(=O)CO + NC(C(=O)O)[N+](=O)[O-]  18.4
aminomethyl    NCC(N)C(=O)OCC(N)=O            NC(=O)CO + NCC(N)C(=O)O            18.6
methylthio     CSC(N)C(=O)OCC(N)=O            CSC(N)C(=O)O + NC(=O)CO            18.6